# Vibrations, computed (isolated molecules, harmonic)

## CC(=O)CC(=O)c1cccc(O)c1, C10H10O3

Vibrational wavenumbers, cm⁻¹: 29, 43, 74, 127, 134, 162, 184, 238, 304, 364, 393, 410, 430, 478, 503, 522, 543, 560, 623, 691, 706, 747, 804, 838, 896, 902, 913, 928, 998, 1010, 1016, 1050, 1080, 1108, 1151, 1184, 1201, 1224, 1273, 1274, 1329, 1357, 1358, 1402, 1471, 1479, 1485, 1492, 1540, 1647, 1652, 1726, 1775, 3045, 3082, 3117, 3154, 3168, 3182, 3195, 3209, 3217, 3840
Zero-point energy: 473 kJ/mol
Entropy at 298.15 K (vibrations below 60 cm^-1 counted as 60): 458.9 J/(mol K)
Rotational constants (GHz): 1.634, 0.465, 0.391

## CN(C)[N+](=O)[O-], C2H6N2O2

Vibrational wavenumbers, cm⁻¹: 112, 158, 160, 236, 361, 422, 614, 627, 794, 867, 1014, 1062, 1131, 1160, 1280, 1323, 1346, 1442, 1482, 1488, 1504, 1505, 1526, 1612, 3034, 3037, 3134, 3139, 3184, 3187
Zero-point energy: 251 kJ/mol
Entropy at 298.15 K (vibrations below 60 cm^-1 counted as 60): 332.6 J/(mol K)
Rotational constants (GHz): 5.322, 4.032, 2.391